Vibrations (calculated, gas phase, harmonic)

N#CC[C@H](CO)Cc1ccccc1, C11H13NO

Harmonic vibrations (cm^-1): 33, 48, 67, 81, 132, 153, 223, 239, 255, 305, 351, 374, 396, 412, 460, 541, 595, 617, 629, 714, 761, 824, 833, 863, 873, 915, 936, 949, 991, 1008, 1018, 1049, 1052, 1071, 1105, 1111, 1124, 1172, 1186, 1201, 1235, 1244, 1253, 1275, 1317, 1329, 1349, 1365, 1388, 1393, 1461, 1474, 1488, 1497, 1528, 1534, 1633, 1654, 2292, 3006, 3035, 3044, 3057, 3076, 3085, 3128, 3165, 3174, 3187, 3196, 3208, 3866
Zero-point energy: 571.8 kJ/mol
Entropy at 298.15 K (vibrations below 60 cm^-1 counted as 60): 467.4 J/(mol K)
Rotational constants (GHz): 1.453, 0.482, 0.400

CS(=O)(=O)[C@](O)(C#N)C[N+](=O)[O-], C4H6N2O5S

Harmonic vibrations (cm^-1): 31, 55, 82, 123, 126, 177, 185, 236, 253, 266, 320, 344, 392, 428, 456, 493, 532, 546, 590, 605, 688, 782, 787, 896, 943, 961, 982, 984, 1145, 1174, 1203, 1279, 1335, 1354, 1386, 1400, 1407, 1455, 1464, 1467, 1626, 2285, 3065, 3100, 3170, 3179, 3190, 3700
Zero-point energy: 314.9 kJ/mol
Entropy at 298.15 K (vibrations below 60 cm^-1 counted as 60): 463.1 J/(mol K)
Rotational constants (GHz): 1.424, 0.615, 0.566

FC(F)[C@H]1NCCCC[C@@H]2CCC[C@H]21, C11H19F2N

Harmonic vibrations (cm^-1): 59, 77, 95, 119, 147, 155, 214, 235, 256, 288, 331, 351, 384, 420, 454, 474, 522, 550, 576, 620, 702, 750, 776, 788, 813, 836, 899, 924, 937, 956, 970, 991, 1014, 1025, 1037, 1069, 1085, 1108, 1123, 1137, 1155, 1162, 1171, 1185, 1192, 1212, 1233, 1251, 1273, 1279, 1295, 1299, 1316, 1330, 1334, 1338, 1346, 1361, 1374, 1376, 1393, 1398, 1401, 1411, 1427, 1440, 1486, 1491, 1495, 1500, 1501, 1516, 1523, 1530, 2954, 3008, 3016, 3025, 3028, 3031, 3035, 3038, 3044, 3052, 3064, 3074, 3077, 3080, 3085, 3093, 3098, 3113, 3535
Zero-point energy: 775.9 kJ/mol
Entropy at 298.15 K (vibrations below 60 cm^-1 counted as 60): 470.3 J/(mol K)
Rotational constants (GHz): 0.786, 0.632, 0.416